Interaction energies, calculated (isolated molecules, molecules kept rigid in the shapes that they have in contact, zero with the same shapes far apart, ±0.4 kJ/mol)

FCCl and OC=O, F···H

| distance (Å) | interaction energy (kJ/mol) |
| --- | --- |
| 1.52 | -6 |
| 1.72 | -23 |
| 1.92 | -27 |
| 2.12 | -25 |
| 2.32 | -21 |
| 2.62 | -16 |
| 2.92 | -12 |
| 3.42 | -7 |
| 3.92 | -5 |
| 4.92 | -2 |
| 5.92 | -1 |
| 7.92 | 0 |

O=C[O-] and C[N+](=O)[O-], O···C

| distance (Å) | interaction energy (kJ/mol) |
| --- | --- |
| 2.48 | -62 |
| 2.68 | -77 |
| 2.88 | -80 |
| 3.08 | -78 |
| 3.28 | -73 |
| 3.58 | -65 |
| 3.88 | -56 |
| 4.38 | -45 |
| 4.88 | -36 |
| 5.88 | -25 |
| 6.88 | -18 |
| 8.88 | -11 |

C=CSC and Clc1ccccc1, S···C

| distance (Å) | interaction energy (kJ/mol) |
| --- | --- |
| 3.36 | -10 |
| 3.56 | -18 |
| 3.76 | -19 |
| 3.96 | -18 |
| 4.16 | -16 |
| 4.46 | -13 |
| 4.76 | -9 |
| 5.26 | -6 |
| 5.76 | -3 |
| 6.76 | -1 |
| 7.76 | -1 |
| 9.76 | 0 |

C/N=C/CS and CCl, C···Cl

| distance (Å) | interaction energy (kJ/mol) |
| --- | --- |
| 3.01 | -8 |
| 3.21 | -14 |
| 3.41 | -16 |
| 3.61 | -15 |
| 3.81 | -13 |
| 4.11 | -10 |
| 4.41 | -8 |
| 4.91 | -5 |
| 5.41 | -3 |
| 6.41 | -1 |
| 7.41 | -1 |
| 9.41 | 0 |

O=CC(F)F and c1ccsc1, C···S

| distance (Å) | interaction energy (kJ/mol) |
| --- | --- |
| 3.18 | -9 |
| 3.38 | -16 |
| 3.58 | -17 |
| 3.78 | -16 |
| 3.98 | -15 |
| 4.28 | -11 |
| 4.58 | -8 |
| 5.08 | -5 |
| 5.58 | -3 |
| 6.58 | -1 |
| 7.58 | -1 |
| 9.58 | 0 |

C[C@@H](CO)CS and S, O···S

| distance (Å) | interaction energy (kJ/mol) |
| --- | --- |
| 3.00 | -8 |
| 3.20 | -16 |
| 3.40 | -18 |
| 3.60 | -17 |
| 3.80 | -15 |
| 4.10 | -11 |
| 4.40 | -8 |
| 4.90 | -5 |
| 5.40 | -3 |
| 6.40 | -1 |
| 7.40 | -1 |
| 9.40 | 0 |